## Electron affinities of radicals (computed, isolated molecules, 298.15 K, from a machine-learned potential, ±1.8 kJ/mol)

radical             anion                electron affinity (kJ/mol)
NCOCCC[O]           NCOCCC[O-]           188
NCOCC[O]            NCOCC[O-]            234
NCOC[S]             NCOC[S-]             218
[O]C(=O)COCBr       O=C([O-])COCBr       393
O=C(O)[CH]OCBr      O=C(O)[CH-]OCBr      197
[O]C(=O)COCC(=O)O   O=C([O-])COCC(=O)O   444
O=C(O)[CH]OCC(=O)O  O=C(O)[CH-]OCC(=O)O  237
[O]C(=O)COCC1CC1    O=C([O-])COCC1CC1    350
O=C(O)[CH]OCC1CC1   O=C(O)[CH-]OCC1CC1   143
O=C(O)[CH]OCCO      O=C(O)[CH-]OCCO      161
[O]C(=O)COCCl       O=C([O-])COCCl       387
O=C(O)[CH]OCCl      O=C(O)[CH-]OCCl      188
[O]C(=O)COCF        O=C([O-])COCF        377
O=C(O)[CH]OCF       O=C(O)[CH-]OCF       176
[O]C(=O)COCO        O=C([O-])COCO        395
O=C(O)[CH]OCO       O=C(O)[CH-]OCO       193
[O]COCC(=O)O        O=C(O)COC[O-]        294
O=C[CH]OCC(F)(F)F   O=C[CH-]OCC(F)(F)F   197
O=C[CH]OCF          O=C[CH-]OCF          189